Enthalpies of homolysis of CC(=O)C1CCNCN1 (computed, gas phase, 298.15 K, some bonds left out, machine-learned potential, ±2 kJ/mol):

{"bond": "C-H", "radicals_formed": "CC(=O)C1[CH]CNCN1 + hydrogen atom ([H])", "enthalpy_of_homolysis_kj_per_mol": 422}
{"bond": "N-H", "radicals_formed": "CC(=O)C1CC[N]CN1 + hydrogen atom ([H])", "enthalpy_of_homolysis_kj_per_mol": 403}
{"bond": "N-H", "radicals_formed": "CC(=O)C1CCNC[N]1 + hydrogen atom ([H])", "enthalpy_of_homolysis_kj_per_mol": 399}
{"bond": "C-H", "radicals_formed": "[CH2]C(=O)C1CCNCN1 + hydrogen atom ([H])", "enthalpy_of_homolysis_kj_per_mol": 399}
{"bond": "C-H", "radicals_formed": "CC(=O)C1C[CH]NCN1 + hydrogen atom ([H])", "enthalpy_of_homolysis_kj_per_mol": 386}
{"bond": "C-H", "radicals_formed": "CC(=O)C1CCN[CH]N1 + hydrogen atom ([H])", "enthalpy_of_homolysis_kj_per_mol": 385}
{"bond": "C-C", "radicals_formed": "methyl radical ([CH3]) + O=[C]C1CCNCN1", "enthalpy_of_homolysis_kj_per_mol": 354}
{"bond": "C-C", "radicals_formed": "acetyl radical (C[C]=O) + [CH]1CCNCN1", "enthalpy_of_homolysis_kj_per_mol": 317}